# Calculated acidities of NC=CCS (gas phase, 298.15 K, machine-learned potential, ±0.017 eV)

| ion formed | atom | deprotonation enthalpy (eV) |
| --- | --- | --- |
| NC=CC[S-] | S | 15.218 |
| [NH-]C=CCS | N | 15.835 |